# Electron affinities of radicals, calculated (gas phase, 298.15 K, ±0.02 eV)

radical,anion,electron affinity (eV)
C=C(C)[CH]C(=O)S,C=C(C)[CH-]C(=O)S,2.186
C=C(C)CC(=O)[S],C=C(C)CC(=O)[S-],2.900
O=C([CH]c1ccncc1)OP(=O)(O)O,O=C([CH-]c1ccncc1)OP(=O)(O)O,3.416
O=C([CH]c1ccc(C(F)(F)F)cc1)OP(=O)(O)O,O=C([CH-]c1ccc(C(F)(F)F)cc1)OP(=O)(O)O,3.513
O=C([CH][SiH3])OP(=O)(O)O,O=C([CH-][SiH3])OP(=O)(O)O,3.542
O=C[CH]C(=O)OP(=O)(O)O,O=C[CH-]C(=O)OP(=O)(O)O,3.895
[O]P(=O)(O)OC(=O)C[SiH3],O=C(C[SiH3])OP(=O)([O-])O,4.824
[O]P(=O)(O)OC(=O)Cc1ccncc1,O=C(Cc1ccncc1)OP(=O)([O-])O,5.002
[O]P(=O)(O)OC(=O)Cc1ccc(C(F)(F)F)cc1,O=C(Cc1ccc(C(F)(F)F)cc1)OP(=O)([O-])O,5.066
[O]P(=O)(O)OC(=O)CC=O,O=CCC(=O)OP(=O)([O-])O,5.066
[O]P(=O)(O)OC(=O)COC(F)(F)F,O=C(COC(F)(F)F)OP(=O)([O-])O,5.158